Calculated heats of reaction (isolated molecules, 298.15 K, from a machine-learned potential, ±0.8 kcal/mol)

| reaction | ΔH (kcal/mol) |
| --- | --- |
| Nc1cc2ccc(Cc3ccccc3)cc2o1 + O[N+](=O)[O-] → Nc1cc2cc([N+](=O)[O-])c(Cc3ccccc3)cc2o1 + O | -29.2 |
| Nc1cc2ccc(Cc3ccccc3)cc2o1 + C → Cc1ccc2cc(N)oc2c1 + Cc1ccccc1 | 2.9 |
| Nc1cc2ccc(Cc3ccccc3)cc2o1 + ClCl → Nc1cc2c(Cl)cc(Cc3ccccc3)cc2o1 + Cl | -30.1 |
| Nc1cc2ccc(Cc3ccccc3)cc2o1 + O[N+](=O)[O-] → Nc1cc2c([N+](=O)[O-])cc(Cc3ccccc3)cc2o1 + O | -32.4 |
| Nc1cc2ccc(Cc3ccccc3)cc2o1 + ClCl → Nc1cc2ccc(C(Cl)c3ccccc3)cc2o1 + Cl | -28.5 |
| Nc1cc2ccc(Cc3ccccc3)cc2o1 + ClCl → Nc1cc2ccc(Cc3ccccc3)c(Cl)c2o1 + Cl | -28.4 |
| Nc1cc2ccc(Cl)cc2o1 + O[N+](=O)[O-] → Nc1cc2c([N+](=O)[O-])cc(Cl)cc2o1 + O | -30.6 |
| Nc1cc2ccc(Cl)cc2o1 + ClCl → Nc1cc2cc(Cl)c(Cl)cc2o1 + Cl | -26.9 |
| Nc1cc2ccc(Cl)cc2o1 + ClCl → Nc1cc2ccc(Cl)c(Cl)c2o1 + Cl | -26.0 |
| Nc1cc2ccc(Cl)cc2o1 + O[N+](=O)[O-] → Nc1cc2ccc(Cl)c([N+](=O)[O-])c2o1 + O | -20.8 |
| Nc1cc2ccc(F)cc2o1 + ClCl → Nc1cc2ccc(F)c(Cl)c2o1 + Cl | -25.3 |
| Nc1cc2ccc(F)cc2o1 + ClCl → Nc1oc2cc(F)ccc2c1Cl + Cl | -27.3 |
| Nc1cc2ccc(F)cc2o1 + O[N+](=O)[O-] → Nc1cc2ccc(F)c([N+](=O)[O-])c2o1 + O | -20.4 |
| Nc1cc2ccc(F)cc2o1 + O[N+](=O)[O-] → Nc1oc2cc(F)ccc2c1[N+](=O)[O-] + O | -35.2 |
| Nc1cc2ccc(S)cc2o1 + ClCl → Nc1cc2ccc(S)c(Cl)c2o1 + Cl | -27.9 |
| Nc1cc2ccc(S)cc2o1 + ClCl → Nc1cc2c(Cl)cc(S)cc2o1 + Cl | -29.6 |
| Nc1cc2ccc(S)cc2o1 + O[N+](=O)[O-] → Nc1oc2cc(S)ccc2c1[N+](=O)[O-] + O | -35.4 |
| Nc1cc2ccc(S)cc2o1 + O[N+](=O)[O-] → Nc1cc2c([N+](=O)[O-])cc(S)cc2o1 + O | -31.3 |
| Nc1ccc2cc(Br)oc2c1 + Cl → Nc1ccc2cc(Cl)oc2c1 + Br | 0.7 |
| Nc1ccc2cc(Br)oc2c1 + O[N+](=O)[O-] → Nc1ccc2c([N+](=O)[O-])c(Br)oc2c1 + O | -25.5 |
| Nc1ccc2cc(Br)oc2c1 + O[N+](=O)[O-] → Nc1cc([N+](=O)[O-])c2cc(Br)oc2c1 + O | -30.4 |
| Nc1ccc2cc(Br)oc2c1 + ClCl → Nc1cc(Cl)c2cc(Br)oc2c1 + Cl | -29.4 |
| Nc1ccc2cc(Br)oc2c1 + ClCl → Nc1cc2oc(Br)cc2cc1Cl + Cl | -29.7 |
| Nc1ccc2cc(C(=O)O)oc2c1 + O[N+](=O)[O-] → Nc1cc([N+](=O)[O-])c2cc(C(=O)O)oc2c1 + O | -29.6 |
| Nc1ccc2cc(C(=O)O)oc2c1 + ClCl → Nc1cc(Cl)c2cc(C(=O)O)oc2c1 + Cl | -29.2 |
| Nc1ccc2cc(C(=O)O)oc2c1 + ClCl → Nc1ccc2cc(C(=O)O)oc2c1Cl + Cl | -28.3 |
| Nc1ccc2cc(C(=O)O)oc2c1 + O[N+](=O)[O-] → Nc1cc2oc(C(=O)O)cc2cc1[N+](=O)[O-] + O | -30.6 |
| Nc1ccc2cc(C(=O)O)oc2c1 → Nc1ccc2ccoc2c1 + O=C=O | -5.0 |
| Nc1ccc2cc(C(=O)O)oc2c1 + CO → COC(=O)c1cc2ccc(N)cc2o1 + O | -5.0 |
| Nc1ccc2cc(C(=O)O)oc2c1 + CN → CNC(=O)c1cc2ccc(N)cc2o1 + O | -9.4 |
| Nc1ccc2cc(C(=O)O)oc2c1 + C → Cc1cc2ccc(N)cc2o1 + O=CO | 5.8 |
| Nc1ccc2cc(C3CC3)oc2c1 + [H][H] → CC(C)c1cc2ccc(N)cc2o1 | -37.6 |
| Nc1ccc2cc(C3CC3)oc2c1 + [H][H] → CCCc1cc2ccc(N)cc2o1 | -36.6 |
| Nc1ccc2cc(C3CC3)oc2c1 + ClCl → Nc1ccc2cc(C3(Cl)CC3)oc2c1 + Cl | -27.7 |
| Nc1ccc2cc(C3CC3)oc2c1 + O[N+](=O)[O-] → Nc1cc2oc(C3CC3)cc2cc1[N+](=O)[O-] + O | -32.3 |
| Nc1ccc2cc(C3CC3)oc2c1 + ClCl → Nc1ccc2cc(C3CC3Cl)oc2c1 + Cl | -27.9 |
| Nc1ccc2cc(C3CC3)oc2c1 + ClCl → Nc1ccc2c(Cl)c(C3CC3)oc2c1 + Cl | -26.5 |
| Nc1ccc2cc(C3CC3)oc2c1 + O[N+](=O)[O-] → Nc1ccc2cc(C3CC3)oc2c1[N+](=O)[O-] + O | -29.3 |
| Nc1ccc2cc(C3CC3)oc2c1 + ClCl → Nc1cc2oc(C3CC3)cc2cc1Cl + Cl | -30.1 |
| Nc1ccc2cc(F)oc2c1 + ClCl → Nc1ccc2cc(F)oc2c1Cl + Cl | -28.3 |
| Nc1ccc2cc(F)oc2c1 + O[N+](=O)[O-] → Nc1cc2oc(F)cc2cc1[N+](=O)[O-] + O | -31.3 |
| Nc1ccc2cc(F)oc2c1 + O[N+](=O)[O-] → Nc1ccc2c([N+](=O)[O-])c(F)oc2c1 + O | -25.2 |
| Nc1ccc2cc(F)oc2c1 + ClCl → Nc1cc(Cl)c2cc(F)oc2c1 + Cl | -29.4 |
| Nc1ccc2cc(N)oc2c1 + O[N+](=O)[O-] → Nc1cc2ccc(N)c([N+](=O)[O-])c2o1 + O | -28.3 |
| Nc1ccc2cc(N)oc2c1 + O[N+](=O)[O-] → Nc1cc([N+](=O)[O-])c2cc(N)oc2c1 + O | -32.4 |
| Nc1ccc2cc(N)oc2c1 + ClCl → Nc1cc2cc(Cl)c(N)cc2o1 + Cl | -30.3 |
| Nc1ccc2cc(N)oc2c1 + ClCl → Nc1ccc2c(Cl)c(N)oc2c1 + Cl | -27.8 |
| Nc1ccc2cc([N+](=O)[O-])oc2c1 + 3 [H][H] → Nc1ccc2cc(N)oc2c1 + 2 O | -114.8 |
| Nc1ccc2cc([N+](=O)[O-])oc2c1 + O[N+](=O)[O-] → Nc1cc([N+](=O)[O-])c2cc([N+](=O)[O-])oc2c1 + O | -28.5 |
| Nc1ccc2cc([N+](=O)[O-])oc2c1 + ClCl → Nc1ccc2c(Cl)c([N+](=O)[O-])oc2c1 + Cl | -23.8 |
| Nc1ccc2cc([N+](=O)[O-])oc2c1 + O[N+](=O)[O-] → Nc1ccc2c([N+](=O)[O-])c([N+](=O)[O-])oc2c1 + O | -17.4 |
| Nc1ccc2cc([N+](=O)[O-])oc2c1 + ClCl → Nc1cc2oc([N+](=O)[O-])cc2cc1Cl + Cl | -29.1 |
| Nc1ccc2ccoc2c1 + ClCl → Nc1cc(Cl)c2ccoc2c1 + Cl | -29.7 |
| Nc1ccc2ccoc2c1 + ClCl → Nc1cc2occc2cc1Cl + Cl | -29.9 |
| Nc1ccc2ccoc2c1 + O[N+](=O)[O-] → Nc1cc([N+](=O)[O-])c2ccoc2c1 + O | -30.9 |
| Nc1ccc2ccoc2c1 + O[N+](=O)[O-] → Nc1ccc2ccoc2c1[N+](=O)[O-] + O | -27.8 |
| O=C(O)c1cc2ccc(-c3ccccc3)cc2o1 + C → Cc1cc2ccc(-c3ccccc3)cc2o1 + O=CO | 4.7 |
| O=C(O)c1cc2ccc(-c3ccccc3)cc2o1 + O[N+](=O)[O-] → O=C(O)c1cc2c([N+](=O)[O-])cc(-c3ccccc3)cc2o1 + O | -29.4 |
| O=C(O)c1cc2ccc(-c3ccccc3)cc2o1 + CN → CNC(=O)c1cc2ccc(-c3ccccc3)cc2o1 + O | -9.9 |
| O=C(O)c1cc2ccc(-c3ccccc3)cc2o1 + ClCl → O=C(O)c1cc2ccc(-c3ccccc3Cl)cc2o1 + Cl | -27.6 |
| O=C(O)c1cc2ccc(-c3ccccc3)cc2o1 → c1ccc(-c2ccc3ccoc3c2)cc1 + O=C=O | -5.8 |
| O=C(O)c1cc2ccc(-c3ccccc3)cc2o1 + ClCl → O=C(O)c1cc2ccc(-c3ccccc3)c(Cl)c2o1 + Cl | -25.5 |
| O=C(O)c1cc2ccc(-c3ccccc3)cc2o1 + O[N+](=O)[O-] → O=C(O)c1oc2cc(-c3ccccc3)ccc2c1[N+](=O)[O-] + O | -22.4 |
| O=C(O)c1cc2ccc(-c3ccccc3)cc2o1 + CO → COC(=O)c1cc2ccc(-c3ccccc3)cc2o1 + O | -5.2 |